# Enthalpies of isomers of C6H14NP (computed, gas phase, 298.15 K, ±1.5 kJ/mol)

| isomer | enthalpy above the lowest of these (kJ/mol) |
| --- | --- |
| NC[P@@H]CC1CCC1 | 114 |
| C=CCC[P@@H]N(C)C | 105 |
| C=CN(C)CP(C)C | 92 |
| CCC/N=C/P(C)C | 50 |
| CP(C)[C@@H]1CCCN1 | 23 |
| CP(C)N1CCCC1 | 0 |